## Conformers (calculated, gas phase, atoms numbered as in the SMILES, hydrogens last, machine-learned potential, ±0.1 kcal/mol)

### C1CC[C@@H]2CCN[C@H]3NCC[C@]23CC1

conformer,shape,energy above the lowest (kcal/mol)
1,differs in other angles,0.00
2,differs in other angles,1.71
3,differs in other angles,2.54

### C=Cc1cc([Si](C)(C)C)on1

conformer,shape,energy above the lowest (kcal/mol)
1,C1-C2-C3-C4 0°; C4-C5-Si6-C7 121°,0.00
2,C1-C2-C3-C4 -180°; C4-C5-Si6-C7 119°,1.52

### C=CCS/C=C\c1ccncc1

conformer,shape,energy above the lowest (kcal/mol)
1,C1-C2-C3-S4 -116°; C2-C3-S4-C5 64°; C3-S4-C5-C6 168°; C5-C6-C7-C8 17°,0.00
2,C1-C2-C3-S4 -118°; C2-C3-S4-C5 65°; C3-S4-C5-C6 -174°; C5-C6-C7-C8 166°,0.11
3,C1-C2-C3-S4 1°; C2-C3-S4-C5 71°; C3-S4-C5-C6 -166°; C5-C6-C7-C8 160°,1.15
4,C1-C2-C3-S4 -1°; C2-C3-S4-C5 -72°; C3-S4-C5-C6 -177°; C5-C6-C7-C8 169°,1.15

### C#CN1CNC[C@@H](C#Cc2ccccc2)C1

conformer,shape,energy above the lowest (kcal/mol)
1,differs in other angles,0.00
2,differs in other angles,0.88
3,differs in other angles,5.38
4,differs in other angles,5.61
5,differs in other angles,6.37